Computed positions (Å) and forces (eV/Å, ±0.009), distorted molecules. Atoms in the order of the SMILES, hydrogens last

## C=Cc1cccc(/C=C/OC)c1

Energy above the relaxed shape: 1.575 eV

atom  x (Å)   y (Å)   z (Å)   Fx (eV/Å)  Fy (eV/Å)  Fz (eV/Å)
C1    -3.381  0.482   -3.041  3.341      -1.349     3.077
C2    -2.298  0.748   -2.186  -1.882     3.262      -2.737
C3    -1.556  -0.091  -1.270  1.280      3.780      -0.351
C4    -1.828  -1.372  -1.133  -3.266     -4.788     -2.283
C5    -1.094  -2.230  -0.371  -0.352     -0.265     0.866
C6    -0.105  -1.684  0.360   3.309      -0.469     2.369
C7    0.316   -0.340  0.298   -2.919     0.626      -2.660
C8    1.389   0.263   0.964   2.067      -1.033     4.199
C9    1.885   -0.219  2.202   -3.500     0.586      -6.217
O10   2.790   0.293   2.893   4.409      2.722      2.828
C11   3.411   1.535   2.451   1.290      -1.217     -0.657
C12   -0.463  0.503   -0.586  -0.101     -3.521     1.053
H13   -3.823  1.160   -3.685  -0.474     1.469      -0.888
H14   -3.730  -0.528  -3.102  -0.347     -0.373     0.025
H15   -1.910  1.862   -2.254  -0.781     -2.270     0.300
H16   -2.633  -1.886  -1.787  1.126      1.242      1.131
H17   -1.316  -3.269  -0.194  -0.214     -0.102     -0.464
H18   0.501   -2.375  1.010   -0.618     0.775      -0.659
H19   1.740   1.203   0.627   0.186      0.691      -0.402
H20   1.526   -1.120  2.572   -0.667     -1.459     0.797
H21   4.249   1.788   3.157   -1.156     -0.429     -0.638
H22   3.837   1.426   1.398   -0.503     -0.127     1.337
H23   2.657   2.283   2.410   -0.526     0.771      0.166
H24   -0.219  1.507   -0.719  0.300      1.483      -0.192

## Nc1ccc(CC(=O)OCCCO)cc1

Energy above the relaxed shape: 0.299 eV

atom  x (Å)   y (Å)   z (Å)   Fx (eV/Å)  Fy (eV/Å)  Fz (eV/Å)
N1    3.558   2.485   0.295   -0.021     -0.006     -0.003
C2    2.207   2.132   0.339   -0.001     -0.016     0.061
C3    1.623   1.702   1.532   -0.014     0.039      0.003
C4    0.266   1.408   1.584   0.337      0.101      0.004
C5    -0.542  1.544   0.459   0.899      -0.256     0.495
C6    -1.941  1.083   0.552   -2.476     3.179      -3.234
C7    -2.126  -0.216  -0.125  0.369      -0.914     0.128
O8    -2.316  -0.411  -1.305  -0.042     0.244      0.202
O9    -1.929  -1.178  0.780   -0.037     -0.537     -0.072
C10   -1.841  -2.534  0.288   -0.077     0.003      0.049
C11   -0.397  -2.925  0.058   -0.004     -0.030     -0.005
C12   0.297   -2.118  -1.030  -0.016     0.006      -0.008
O13   -0.338  -2.245  -2.286  0.003      0.005      0.000
C14   0.045   1.975   -0.729  -0.130     -0.020     -0.050
C15   1.399   2.267   -0.792  -0.010     0.019      0.021
H16   4.127   2.029   0.987   0.001      0.000      0.004
H17   3.971   2.418   -0.620  0.009      0.002      -0.013
H18   2.233   1.600   2.420   0.015      0.004      0.008
H19   -0.167  1.062   2.514   0.008      -0.016     -0.030
H20   -2.603  1.842   -0.093  1.249      -1.470     1.287
H21   -2.364  1.127   1.518   -0.094     -0.317     1.140
H22   -2.291  -3.142  1.068   0.009      -0.013     -0.017
H23   -2.430  -2.620  -0.623  0.009      -0.008     0.012
H24   0.157   -2.822  0.993   0.012      0.006      0.014
H25   -0.384  -3.980  -0.223  0.001      0.011      0.000
H26   0.373   -1.066  -0.735  0.003      0.001      0.001
H27   1.312   -2.490  -1.155  0.016      -0.003     -0.001
H28   -1.112  -1.671  -2.268  0.001      -0.004     -0.003
H29   -0.562  2.070   -1.621  -0.006     -0.010     0.003
H30   1.837   2.604   -1.723  -0.016     0.002      0.008

## O=C(/C=C\B(O)O)OCc1ccncc1

Energy above the relaxed shape: 0.661 eV

atom  x (Å)   y (Å)   z (Å)   Fx (eV/Å)  Fy (eV/Å)  Fz (eV/Å)
O1    1.902   -0.615  0.521   2.793      -2.420     -1.153
C2    1.031   0.096   0.840   -1.364     2.357      1.880
C3    1.092   0.983   2.038   -0.107     -0.673     -0.343
C4    2.155   0.872   2.833   -0.165     1.585      1.705
B5    3.382   -0.057  2.619   1.042      -0.627     -0.327
O6    3.423   -1.242  3.307   0.081      0.470      -0.342
O7    4.506   0.331   1.899   -0.781     -0.218     0.524
O8    -0.103  0.234   0.191   -1.101     0.009      -1.030
C9    -0.201  -0.570  -1.009  -2.180     -1.427     1.230
C10   -1.596  -0.309  -1.599  1.148      -0.115     -0.104
C11   -1.693  0.542   -2.724  -3.735     -2.404     2.413
C12   -3.004  0.710   -3.177  -0.313     2.048      -1.933
N13   -4.131  0.185   -2.636  0.918      1.760      -2.397
C14   -3.956  -0.599  -1.636  -0.029     -1.494     1.834
C15   -2.746  -0.920  -1.068  1.938      0.578      -0.012
H16   0.219   1.578   2.212   -0.109     0.415      0.228
H17   2.188   1.539   3.766   -0.134     -1.008     -1.376
H18   4.235   -1.721  3.119   -0.055     0.040      0.025
H19   4.351   1.153   1.435   0.066      -0.005     -0.048
H20   -0.120  -1.653  -0.719  0.033      1.006      -0.227
H21   0.586   -0.347  -1.670  0.877      0.441      -0.803
H22   -0.872  0.993   -3.108  2.142      1.333      -1.318
H23   -3.171  1.433   -4.063  0.140      -1.351     1.462
H24   -4.823  -1.032  -1.208  -0.890     -0.338     0.306
H25   -2.642  -1.566  -0.201  -0.216     0.038      -0.194

## CC(=O)CO[SiH2][S@](C)=O

Energy above the relaxed shape: 2.685 eV

atom  x (Å)   y (Å)   z (Å)   Fx (eV/Å)  Fy (eV/Å)  Fz (eV/Å)
C1    -1.757  -1.107  1.803   10.574     -4.421     -2.892
C2    -0.855  0.076   1.269   -1.726     -0.789     0.103
O3    -1.394  1.087   0.852   1.074      -0.695     0.161
C4    0.635   -0.146  1.422   0.310      -1.315     0.968
O5    1.408   0.766   0.649   -0.623     -0.677     1.220
Si6   2.135   0.291   -0.698  -1.211     -1.677     -0.720
S7    0.552   -0.579  -2.065  1.405      3.528      -1.808
C8    -0.496  1.174   -2.270  4.416      -3.133     -4.097
O9    -0.202  -1.365  -1.115  -1.836     -2.188     2.166
H10   -1.240  -1.449  2.763   -1.302     0.025      -1.257
H11   -1.675  -1.986  0.850   -0.212     2.461      3.083
H12   -2.601  -0.729  1.828   -8.203     2.965      0.847
H13   0.878   -1.289  1.286   -0.380     2.200      -0.293
H14   0.825   0.006   2.520   0.058      0.233      -0.877
H15   2.673   1.442   -1.235  1.049      1.568      -0.869
H16   3.008   -0.869  -0.550  0.283      -0.091     0.197
H17   -0.596  1.385   -1.331  -1.122     1.777      5.180
H18   -1.232  0.718   -2.814  -2.249     -0.367     -1.099
H19   0.234   1.710   -2.862  -0.301     0.596      -0.014

## NC(=S)Nc1ccc(F)cc1

Energy above the relaxed shape: 0.213 eV

atom  x (Å)   y (Å)   z (Å)   Fx (eV/Å)  Fy (eV/Å)  Fz (eV/Å)
N1    -0.272  -0.602  -2.540  -0.289     -1.200     -0.975
C2    -0.085  -1.770  -1.857  0.881      1.518      1.201
S3    0.049   -3.242  -2.562  -0.223     -0.389     -0.154
N4    0.143   -1.588  -0.487  -0.522     -1.398     -2.158
C5    0.083   -0.424  0.234   -0.638     1.397      0.882
C6    1.092   -0.140  1.146   -0.347     0.009      -0.400
C7    1.054   0.974   1.942   0.085      0.815      0.591
C8    0.009   1.846   1.836   -1.740     -0.116     -0.897
F9    -0.093  2.943   2.586   0.420      0.212      0.330
C10   -1.060  1.590   0.968   0.457      -0.169     -0.308
C11   -1.026  0.450   0.163   1.173      0.134      0.943
H12   -0.076  0.279   -2.117  0.096      0.329      0.126
H13   -0.236  -0.701  -3.557  -0.046     0.216      0.841
H14   0.400   -2.440  -0.037  0.141      -0.275     0.240
H15   1.922   -0.782  1.236   0.800      -0.782     -0.033
H16   1.818   1.218   2.645   0.524      -0.122     0.291
H17   -1.879  2.291   0.902   -0.011     -0.064     0.114
H18   -1.840  0.193   -0.455  -0.763     -0.113     -0.634

## CC(C)(C)/C=C(\C(F)F)C1CC1

Energy above the relaxed shape: 1.367 eV

atom  x (Å)   y (Å)   z (Å)   Fx (eV/Å)  Fy (eV/Å)  Fz (eV/Å)
C1    0.381   2.756   0.473   -1.506     -0.434     -1.386
C2    0.903   1.392   -0.021  -1.368     -0.816     -1.027
C3    2.034   0.892   0.888   -4.285     -0.596     2.022
C4    1.406   1.606   -1.429  0.125      -1.295     -2.767
C5    -0.346  0.359   -0.106  0.711      4.910      1.631
C6    -0.440  -0.905  -0.307  -0.577     -3.429     -1.360
C7    0.717   -1.705  -0.760  2.245      1.191      -0.114
F8    0.452   -2.367  -1.911  -0.265     -0.387     0.090
F9    1.077   -2.567  0.203   -0.210     -1.485     0.607
C10   -1.720  -1.735  -0.253  1.677      2.116      -0.446
C11   -1.976  -2.514  0.966   0.366      0.245      2.050
C12   -2.784  -1.232  0.649   -2.678     -4.318     -2.591
H13   1.220   3.459   0.433   -0.418     0.065      0.362
H14   -0.468  3.111   -0.244  1.565      -0.440     1.148
H15   -0.091  2.629   1.448   0.340      0.391      0.172
H16   1.483   0.764   1.916   1.454      0.186      -1.510
H17   2.778   1.606   0.965   1.659      1.237      0.171
H18   2.356   -0.070  0.601   0.737      -0.873     -0.281
H19   2.245   2.293   -1.490  0.056      0.325      0.252
H20   0.632   1.965   -2.222  1.036      -0.590     1.644
H21   1.833   0.627   -1.856  -0.678     1.327      0.513
H22   -1.270  0.889   0.156   0.188      -0.229     -0.079
H23   1.678   -1.165  -0.917  -1.058     0.153      -0.330
H24   -2.001  -2.114  -1.228  -0.090     -0.222     0.267
H25   -2.414  -3.493  0.834   -0.184     0.132      0.189
H26   -1.278  -2.422  1.883   -1.066     -0.180     -1.936
H27   -3.841  -1.395  0.252   1.537      0.249      0.746
H28   -2.694  -0.439  1.251   0.685      2.762      1.965